**Geometry and vibrations, computed (gas phase, Å, at the energy minimum)**

C=C[C@@H]1CNC[C@@H]1/C=C(\NC)C(F)(F)F, C10H15F3N2:

Frequencies (harmonic, cm-1): 32, 57, 75, 91, 103, 140, 183, 206, 211, 231, 239, 250, 291, 307, 351, 395, 462, 467, 487, 538, 587, 615, 651, 688, 695, 747, 762, 817, 836, 860, 861, 890, 938, 944, 982, 1015, 1023, 1032, 1063, 1085, 1108, 1133, 1150, 1160, 1189, 1196, 1204, 1221, 1237, 1246, 1261, 1297, 1303, 1325, 1337, 1353, 1389, 1394, 1435, 1448, 1469, 1488, 1511, 1519, 1525, 1532, 1597, 1693, 1719, 3015, 3020, 3024, 3030, 3072, 3085, 3098, 3110, 3141, 3149, 3153, 3216, 3236, 3370, 3578
Zero-point energy: 651.6 kJ/mol
Entropy at 298.15 K (vibrations below 60 cm^-1 counted as 60): 508.0 J/(mol K)
Rotational constants (GHz): 0.881, 0.410, 0.337

30
C=C[C@@H]1CNC[C@@H]1/C=C(\NC)C(F)(F)F
C -1.730 -0.333 1.236
C -1.198 1.489 -0.182
C -1.172 3.058 -2.121
N -0.734 0.490 1.951
C 0.687 -1.432 -0.387
H 3.071 -0.914 1.108
H 0.356 1.683 -1.725
C -1.484 -0.034 -0.241
H -0.510 -0.924 -1.985
H -2.753 -0.045 1.491
H 0.744 1.417 0.759
H -2.146 1.990 0.035
H -2.400 -0.205 -0.807
H -0.359 2.550 1.540
F 1.745 -3.461 -0.961
H -1.106 0.849 2.816
F 2.828 -1.642 -1.367
H 0.529 -0.860 1.532
H 2.372 -1.774 2.488
C -0.395 -0.825 -0.917
H 2.806 -2.660 1.035
H -2.127 3.477 -1.833
N 1.028 -1.530 0.950
F 1.157 -2.194 -2.592
H -1.600 -1.389 1.475
C 1.596 -2.181 -1.334
H -0.701 3.459 -3.007
C 2.398 -1.723 1.402
C -0.297 1.579 1.053
C -0.603 2.085 -1.412

O[C@@H](c1ccco1)c1cccc2ccccc12, C15H12O2:

Frequencies (harmonic, cm-1): 36, 44, 58, 124, 162, 180, 196, 246, 288, 299, 324, 406, 420, 469, 475, 515, 533, 558, 609, 630, 644, 672, 740, 750, 766, 778, 801, 805, 818, 839, 874, 881, 886, 900, 938, 956, 972, 993, 997, 1013, 1030, 1047, 1090, 1097, 1107, 1161, 1168, 1185, 1187, 1212, 1231, 1233, 1255, 1272, 1289, 1359, 1385, 1406, 1414, 1425, 1448, 1474, 1500, 1544, 1554, 1631, 1640, 1644, 1673, 3002, 3175, 3177, 3186, 3197, 3199, 3208, 3223, 3259, 3270, 3292, 3835
Zero-point energy: 605.8 kJ/mol
Entropy at 298.15 K (vibrations below 60 cm^-1 counted as 60): 479.5 J/(mol K)
Rotational constants (GHz): 0.798, 0.366, 0.293

29
O[C@@H](c1ccco1)c1cccc2ccccc12
C 0.703 -0.731 0.451
H 1.408 1.796 -0.310
C 0.816 -0.971 -1.959
H 0.584 1.128 1.565
C 0.732 -2.145 0.580
C 0.748 -0.158 -0.856
C -2.793 2.415 -0.407
C -2.053 3.545 -0.499
C 0.689 -2.728 1.871
H 0.586 -2.401 3.974
H 0.528 0.073 3.758
C 0.841 -2.377 -1.823
H 0.858 -0.521 -2.939
H -3.854 2.363 -0.239
O 1.128 1.671 -2.343
H 0.819 -4.028 -0.470
C 0.800 -2.952 -0.583
O -0.742 3.242 -0.706
H 0.714 -3.807 1.952
H 0.969 2.611 -2.463
H 0.894 -2.994 -2.709
C 0.711 1.341 -1.022
H -2.289 4.591 -0.439
C 0.587 -0.541 2.871
C -1.879 1.325 -0.574
C 0.619 -1.946 2.994
H -2.097 0.272 -0.558
C 0.626 0.051 1.634
C -0.655 1.878 -0.752

OCc1ccc(OC(F)(F)F)cc1, C8H7F3O2:

Frequencies (harmonic, cm-1): 23, 34, 64, 74, 140, 226, 284, 316, 334, 362, 420, 424, 483, 528, 540, 619, 622, 658, 678, 748, 777, 844, 846, 870, 936, 963, 988, 992, 1038, 1070, 1120, 1183, 1208, 1210, 1234, 1249, 1264, 1308, 1315, 1326, 1378, 1420, 1451, 1513, 1549, 1639, 1658, 3028, 3094, 3181, 3197, 3217, 3218, 3834
Zero-point energy: 375.0 kJ/mol
Entropy at 298.15 K (vibrations below 60 cm^-1 counted as 60): 449.3 J/(mol K)
Rotational constants (GHz): 2.486, 0.360, 0.340

20
OCc1ccc(OC(F)(F)F)cc1
O 1.893 1.663 1.036
H -1.818 -3.275 0.679
H -0.683 2.110 1.149
C 1.270 -0.425 0.027
F 2.920 1.981 -0.915
F 3.277 3.289 0.758
C 0.897 0.798 0.564
F 1.408 3.374 -0.308
C -0.430 1.156 0.713
H -2.171 -1.982 -1.782
H -3.112 -1.595 -0.344
C 0.278 -1.307 -0.380
C -1.412 0.258 0.306
H -2.455 0.520 0.426
H 0.546 -2.269 -0.795
O -1.882 -3.271 -0.279
H 2.317 -0.672 -0.064
C -1.070 -0.973 -0.246
C 2.362 2.560 0.148
C -2.135 -1.939 -0.694

c1ncc(CC[C@@H]2CCCNCO2)cn1, C11H17N3O:

Frequencies (harmonic, cm-1): 23, 42, 49, 87, 110, 158, 193, 215, 270, 328, 344, 361, 405, 410, 431, 477, 518, 564, 591, 626, 640, 709, 746, 760, 782, 827, 873, 884, 927, 940, 971, 989, 998, 1012, 1021, 1051, 1065, 1072, 1093, 1109, 1129, 1133, 1163, 1181, 1197, 1205, 1229, 1246, 1255, 1262, 1286, 1306, 1327, 1348, 1364, 1375, 1383, 1390, 1398, 1402, 1420, 1427, 1447, 1469, 1476, 1484, 1494, 1495, 1501, 1511, 1515, 1606, 1633, 2976, 3013, 3026, 3032, 3039, 3043, 3053, 3062, 3079, 3083, 3091, 3114, 3120, 3150, 3163, 3194, 3554
Zero-point energy: 732.8 kJ/mol
Entropy at 298.15 K (vibrations below 60 cm^-1 counted as 60): 483.8 J/(mol K)
Rotational constants (GHz): 1.039, 0.366, 0.338

32
c1ncc(CC[C@@H]2CCCNCO2)cn1
H 2.557 -0.819 -0.161
H 0.262 -0.343 0.337
H 1.231 -0.062 -1.757
H 0.733 1.007 2.584
C 1.157 1.182 1.593
C 3.016 0.127 0.130
C 0.151 0.732 0.536
H -1.269 -0.427 -2.369
H 2.545 -0.383 2.145
C -2.102 -3.328 -1.203
C 1.410 0.986 -1.491
C -2.326 0.684 -0.072
C 2.540 0.521 1.532
H 1.246 2.264 1.482
H -1.463 0.419 1.891
H -2.027 -4.369 -1.486
O 0.333 1.447 -0.682
H -3.316 0.913 0.325
C -1.273 1.008 0.990
C -2.784 -1.781 0.293
N -1.585 -2.442 -2.053
H 3.269 1.196 1.986
H 1.354 1.602 -2.386
N -2.706 -3.069 -0.043
H 2.979 2.015 -0.712
H -2.162 1.322 -0.939
H -3.277 -1.558 1.233
H -1.353 2.061 1.268
C -1.682 -1.161 -1.687
N 2.725 1.065 -0.943
H 4.092 -0.053 0.160
C -2.276 -0.754 -0.498